Enthalpies of homolysis of NS(=O)(=O)c1nc(OC(F)(F)F)nnc1OC(F)(F)F, calculated (isolated molecules, 298.15 K, machine-learned potential, ±0.03 eV):

| bond | radicals formed | enthalpy of homolysis (eV) |
| --- | --- | --- |
| N-S | [NH2] + O=[S](=O)c1nc(OC(F)(F)F)nnc1OC(F)(F)F | 3.532 |
| C-S | N[S](=O)=O + FC(F)(F)Oc1[c]nc(OC(F)(F)F)nn1 | 3.121 |
| C-O | NS(=O)(=O)c1n[c]nnc1OC(F)(F)F + [O]C(F)(F)F | 4.820 |
| C-O | NS(=O)(=O)c1nc([O])nnc1OC(F)(F)F + F[C](F)F | 3.806 |
| C-F | NS(=O)(=O)c1nc(O[C](F)F)nnc1OC(F)(F)F + [F] | 5.482 |
| C-O | NS(=O)(=O)c1[c]nnc(OC(F)(F)F)n1 + [O]C(F)(F)F | 4.653 |
| C-O | NS(=O)(=O)c1nc(OC(F)(F)F)nnc1[O] + F[C](F)F | 3.756 |
| C-F | NS(=O)(=O)c1nc(OC(F)(F)F)nnc1O[C](F)F + [F] | 5.483 |
| N-H | [NH]S(=O)(=O)c1nc(OC(F)(F)F)nnc1OC(F)(F)F + [H] | 4.757 |